## Vibrations of C/N=C(\CNC(C)=O)Cc1ccccc1, C12H16N2O, calculated (isolated molecules, harmonic)

Frequencies (harmonic, cm-1): 23, 32, 47, 49, 55, 74, 105, 135, 200, 214, 253, 287, 316, 370, 389, 412, 440, 475, 480, 544, 589, 612, 629, 638, 676, 716, 763, 817, 853, 866, 888, 931, 938, 993, 1001, 1008, 1016, 1018, 1049, 1058, 1065, 1104, 1112, 1133, 1143, 1173, 1190, 1199, 1221, 1246, 1265, 1297, 1314, 1337, 1363, 1385, 1408, 1443, 1480, 1480, 1487, 1490, 1495, 1509, 1528, 1530, 1558, 1630, 1650, 1721, 1741, 3030, 3045, 3052, 3056, 3102, 3117, 3120, 3134, 3143, 3145, 3171, 3174, 3188, 3196, 3208, 3630
Zero-point energy: 7.140 eV
Entropy at 298.15 K (vibrations below 60 cm^-1 counted as 60): 527.2 J/(mol K)
Rotational constants (GHz): 0.814, 0.446, 0.350